# Conformers, computed (isolated molecules, atoms numbered as in the SMILES, hydrogens last, ±0.1 kcal/mol)

## C[C@@H](CCC1CC1)S(C)(=O)=O

conformer: shape, energy above the lowest (kcal/mol)
- 1: C1-C2-C3-C4 -69°; C2-C3-C4-C5 -61°; C3-C4-C5-C6 164°; C1-C2-S8-C9 62°, 0.00
- 2: C1-C2-C3-C4 -68°; C2-C3-C4-C5 -177°; C3-C4-C5-C6 -83°; C1-C2-S8-C9 -65°, 0.02
- 3: C1-C2-C3-C4 -61°; C2-C3-C4-C5 -58°; C3-C4-C5-C6 -147°; C1-C2-S8-C9 173°, 0.10
- 4: C1-C2-C3-C4 -65°; C2-C3-C4-C5 -175°; C3-C4-C5-C6 154°; C1-C2-S8-C9 62°, 0.29
- 5: C1-C2-C3-C4 57°; C2-C3-C4-C5 -180°; C3-C4-C5-C6 -82°; C1-C2-S8-C9 70°, 0.51

## C[C@@H](CCC=O)C(C)(C)C

- 1: C1-C2-C3-C4 -77°; C2-C3-C4-C5 -75°; C3-C4-C5-O6 -6°; C1-C2-C7-C8 167°, 0.00
- 2: C1-C2-C3-C4 -61°; C2-C3-C4-C5 -172°; C3-C4-C5-O6 -1°; C1-C2-C7-C8 59°, 0.42
- 3: C1-C2-C3-C4 -59°; C2-C3-C4-C5 -59°; C3-C4-C5-O6 126°; C1-C2-C7-C8 59°, 0.79
- 4: C1-C2-C3-C4 -57°; C2-C3-C4-C5 93°; C3-C4-C5-O6 10°; C1-C2-C7-C8 178°, 1.14
- 5: C1-C2-C3-C4 -59°; C2-C3-C4-C5 -177°; C3-C4-C5-O6 119°; C1-C2-C7-C8 62°, 1.17

## C[C@@H](CCC=O)C1CC1

- 1: C1-C2-C3-C4 -178°; C2-C3-C4-C5 69°; C3-C4-C5-O6 4°; C1-C2-C7-C8 147°, 0.00
- 2: C1-C2-C3-C4 -62°; C2-C3-C4-C5 -62°; C3-C4-C5-O6 124°; C1-C2-C7-C8 82°, 0.83
- 3: C1-C2-C3-C4 -174°; C2-C3-C4-C5 -77°; C3-C4-C5-O6 148°; C1-C2-C7-C8 77°, 0.86
- 4: C1-C2-C3-C4 63°; C2-C3-C4-C5 179°; C3-C4-C5-O6 0°; C1-C2-C7-C8 86°, 1.03
- 5: C1-C2-C3-C4 -60°; C2-C3-C4-C5 91°; C3-C4-C5-O6 10°; C1-C2-C7-C8 82°, 1.24

## C[C@@H](CCCN)C(=O)O

- 1: C1-C2-C3-C4 -105°; C2-C3-C4-C5 -56°; C3-C4-C5-N6 -43°; C4-C5-N6-H20 -176°; C1-C2-C7-O8 -4°; hydrogen bond O9-H···N6 1.85 Å, 0.00
- 2: C1-C2-C3-C4 -174°; C2-C3-C4-C5 179°; C3-C4-C5-N6 -180°; C4-C5-N6-H20 -59°; C1-C2-C7-O8 -92°, 0.30

## C[C@@H](CCCN)C(C)(C)C

- 1: C1-C2-C3-C4 -74°; C2-C3-C4-C5 -177°; C3-C4-C5-N6 65°; C4-C5-N6-H21 68°; C1-C2-C7-C8 166°, 0.00
- 2: C1-C2-C3-C4 -82°; C2-C3-C4-C5 -74°; C3-C4-C5-N6 -63°; C4-C5-N6-H21 175°; C1-C2-C7-C8 165°, 0.02
- 3: C1-C2-C3-C4 -73°; C2-C3-C4-C5 -63°; C3-C4-C5-N6 -58°; C4-C5-N6-H21 -55°; C1-C2-C7-C8 167°, 0.32
- 4: C1-C2-C3-C4 -60°; C2-C3-C4-C5 -171°; C3-C4-C5-N6 -63°; C4-C5-N6-H21 -56°; C1-C2-C7-C8 -61°, 0.38
- 5: C1-C2-C3-C4 -130°; C2-C3-C4-C5 -179°; C3-C4-C5-N6 -179°; C4-C5-N6-H21 -64°; C1-C2-C7-C8 -179°, 1.43

## C[C@@H](CCCN)C(F)(F)F

- 1: C1-C2-C3-C4 -59°; C2-C3-C4-C5 -55°; C3-C4-C5-N6 -54°; C4-C5-N6-H21 -64°; C1-C2-C7-F8 59°, 0.00
- 2: C1-C2-C3-C4 -65°; C2-C3-C4-C5 -172°; C3-C4-C5-N6 -64°; C4-C5-N6-H21 72°; C1-C2-C7-F8 58°, 0.09
- 3: C1-C2-C3-C4 -64°; C2-C3-C4-C5 -176°; C3-C4-C5-N6 -180°; C4-C5-N6-H21 58°; C1-C2-C7-F8 178°, 0.19
- 4: C1-C2-C3-C4 -59°; C2-C3-C4-C5 -61°; C3-C4-C5-N6 -177°; C4-C5-N6-H21 63°; C1-C2-C7-F8 -63°, 0.32
- 5: C1-C2-C3-C4 -65°; C2-C3-C4-C5 -176°; C3-C4-C5-N6 64°; C4-C5-N6-H21 -63°; C1-C2-C7-F8 -63°, 0.42